**Enthalpies of isomers, computed (gas phase, 298.15 K, ±0.3 kcal/mol)**

**C16H27N5O**

isomer	relative enthalpy (kcal/mol)
CCO[C@H]1C[C@H]2[C@@H](N(C)C)C[C@]2(NCc2ccnnc2)CN1	10.0
CCO[C@H]1C[C@@H]2[C@H](N(C)C)C[C@@]2(NCc2ccnnc2)CN1	9.3
CCO[C@H]1C[C@H]2[C@H](N(C)C)C[C@]2(NCc2ccnnc2)CN1	9.3
CCO[C@H]1C[C@H]2[C@H](N(C)C)C[C@@]2(NCc2ccnnc2)CN1	0.0

**C11H20F3NO2S2**

isomer	relative enthalpy (kcal/mol)
C[C@H]1[C@H](CN)CC[C@@H](C(F)(F)F)CS[C@H]1S(C)(=O)=O	1.9
C[C@H]1[C@H](CN)CC[C@H](C(F)(F)F)CS[C@H]1S(C)(=O)=O	0.4
C[C@H]1[C@@H](CN)CC[C@H](C(F)(F)F)CS[C@H]1S(C)(=O)=O	0.1
C[C@H]1[C@H](CN)CC[C@H](C(F)(F)F)CS[C@@H]1S(C)(=O)=O	0.0